# Isomers, calculated (isolated molecules, 298.15 K)

## C7H9NO2 (±0.2 kcal/mol)

isomer	ΔH relative to the lowest isomer listed (kcal/mol)
NC(=O)[C@@H]1C=C([C@@H]2CO2)C1	0.6
NC(=O)[C@@H]1C=C([C@H]2CO2)C1	0.0

## C13H26N4O5S (±0.3 kcal/mol)

isomer	ΔH relative to the lowest isomer listed (kcal/mol)
CO[C@@H](N(C)[C@@H]1CC[C@H]2CN(CN)CC[C@@]21S(C)(=O)=O)[N+](=O)[O-]	12.5
CO[C@@H](N(C)[C@@H]1CC[C@@H]2CN(CN)CC[C@]21S(C)(=O)=O)[N+](=O)[O-]	8.6
CO[C@@H](N(C)[C@@H]1CC[C@H]2CN(CN)CC[C@]21S(C)(=O)=O)[N+](=O)[O-]	2.1
CO[C@@H](N(C)[C@@H]1CC[C@@H]2CN(CN)CC[C@@]21S(C)(=O)=O)[N+](=O)[O-]	0.0

## C8H14N2O2 (±0.2 kcal/mol)

isomer	ΔH relative to the lowest isomer listed (kcal/mol)
C=C[C@@H](CC(=O)O)N/C=C/CN	1.0
C=C[C@@H](CC(=O)O)N/C=C\CN	0.0

## C9H11FO (±0.2 kcal/mol)

isomer	ΔH relative to the lowest isomer listed (kcal/mol)
CC(=O)[C@H]1C=C[C@H](CF)C=C1	0.2
CC(=O)[C@H]1C=C[C@@H](CF)C=C1	0.0

## C16H27N5O2S (±0.3 kcal/mol)

isomer	ΔH relative to the lowest isomer listed (kcal/mol)
COC[C@@H](CC[C@@H]1CS[C@H]2CCC[C@]12/C=N\O)c1ncn(CN)n1	11.4
COC[C@@H](CC[C@@H]1CS[C@@H]2CCC[C@]12/C=N\O)c1ncn(CN)n1	2.1
COC[C@@H](CC[C@@H]1CS[C@@H]2CCC[C@]12/C=N/O)c1ncn(CN)n1	0.8
COC[C@@H](CC[C@@H]1CS[C@H]2CCC[C@@]12/C=N/O)c1ncn(CN)n1	0.0

## C17H26N6O (±0.3 kcal/mol)

isomer	ΔH relative to the lowest isomer listed (kcal/mol)
C(=C/N1CNCC[C@@H]1N[C@]12CCC[C@@H]1CCOC2)/c1cnnnc1	11.6
C(=C/N1CNCC[C@@H]1N[C@@]12CCC[C@H]1CCOC2)/c1cnnnc1	5.3
C(=C/N1CNCC[C@@H]1N[C@]12CCC[C@H]1CCOC2)/c1cnnnc1	4.7
C(=C\N1CNCC[C@@H]1N[C@@]12CCC[C@@H]1CCOC2)/c1cnnnc1	0.0

## C3H4F2N4O2S (±0.5 kcal/mol)

isomer	ΔH relative to the lowest isomer listed (kcal/mol)
NS(=O)(=O)c1ncnn1C(F)F	0.5
NS(=O)(=O)c1ncn(C(F)F)n1	0.0

## C8H16FO4PS3 (±0.3 kcal/mol)

isomer	ΔH relative to the lowest isomer listed (kcal/mol)
CP(C)[C@@]1(S)CC[C@](F)(S)O[C@@]1(O)S(C)(=O)=O	2.0
CP(C)[C@@]1(S)CC[C@@](F)(S)O[C@]1(O)S(C)(=O)=O	1.1
CP(C)[C@@]1(S)CC[C@@](F)(S)O[C@@]1(O)S(C)(=O)=O	0.2
CP(C)[C@@]1(S)CC[C@](F)(S)O[C@]1(O)S(C)(=O)=O	0.0